# Isomers of C13H13F3S, calculated (gas phase, 298.15 K, ±0.012 eV)

isomer: enthalpy above the lowest of these (eV)
C=C[C@@H](S/C=C/c1ccc(C)cc1)C(F)(F)F: 0.000
C=C[C@@H](S/C=C\c1ccc(C)cc1)C(F)(F)F: 0.036